Heats of reaction, calculated (gas phase, 298.15 K, ±0.6 kcal/mol)

| reaction | type | heat of reaction (kcal/mol) |
| --- | --- | --- |
| C=CC(SC#N)C(F)F + Br ⇌ N#CSC(CCBr)C(F)F | addition of hydrogen bromide to the C=C bond | -19.1 |
| C=CC(SC#N)C(F)F + ClCl ⇌ C=CC(SC#N)C(F)(F)Cl + Cl | chlorination of a saturated carbon | -28.5 |
| C=CC(SC#N)C(F)F + O ⇌ CC(O)C(SC#N)C(F)F | addition of water to the C=C bond | -14.1 |
| C=CC(SC#N)C(N)=O + OO ⇌ C=CC(C(N)=O)S(=O)C#N + O | oxidation of the sulfur atom with hydrogen peroxide | -42.1 |
| C=CC(SC#N)C(N)=O + Br ⇌ N#CSC(CCBr)C(N)=O | addition of hydrogen bromide to the C=C bond | -17.9 |
| C=CC(SC#N)C(N)=O + C ⇌ C=CC(C)SC#N + NC=O | exchange of groups with methane | 6.1 |
| C=CC(SC#N)C(N)=O + BrBr ⇌ N#CSC(C(N)=O)C(Br)CBr | addition of bromine to the C=C bond | -25.7 |